Electron affinities of radicals (computed, isolated molecules, 298.15 K, from a machine-learned potential, ±0.5 kcal/mol):

| radical | anion | electron affinity (kcal/mol) |
| --- | --- | --- |
| O=C[C]1CCC(=O)O1 | O=C[C-]1CCC(=O)O1 | 43.4 |
| O=CC1C[CH]C(=O)O1 | O=CC1C[CH-]C(=O)O1 | 49.8 |
| C=C[CH]C(=O)CC(=O)O | C=C[CH-]C(=O)CC(=O)O | 65.8 |
| O=C[C]1CC(c2ccccc2)OC1=O | O=C[C-]1CC(c2ccccc2)OC1=O | 69.4 |
| [CH2]S(=O)(=O)C(=O)CC(=O)O | [CH2-]S(=O)(=O)C(=O)CC(=O)O | 73.5 |
| C=CCC(=O)[CH]C(=O)O | C=CCC(=O)[CH-]C(=O)O | 77.1 |
| C#CC(=O)[CH]C(=O)O | C#CC(=O)[CH-]C(=O)O | 82.2 |
| C=CCC(=O)CC([O])=O | C=CCC(=O)CC(=O)[O-] | 90.1 |
| C#CC(=O)CC([O])=O | C#CC(=O)CC(=O)[O-] | 90.3 |
| CS(=O)(=O)C(=O)[CH]C(=O)O | CS(=O)(=O)C(=O)[CH-]C(=O)O | 95.8 |
| N#CC(=O)[CH]C(=O)O | N#CC(=O)[CH-]C(=O)O | 96.4 |
| N#CC(=O)CC([O])=O | N#CC(=O)CC(=O)[O-] | 101.2 |
| CS(=O)(=O)C(=O)CC([O])=O | CS(=O)(=O)C(=O)CC(=O)[O-] | 102.1 |
| [C]#CC(=O)CC(=O)O | [C-]#CC(=O)CC(=O)O | 102.1 |